# Conformers of OC[C@@H](CF)[C@@H]1CO1, computed (isolated molecules, atoms numbered as in the SMILES, hydrogens last, machine-learned potential, ±0.4 kJ/mol)

conformer: shape | relative energy (kJ/mol)
- 1: H9-O1-C2-C3 -58°; O1-C2-C3-C4 -55°; C2-C3-C4-F5 -172°; C2-C3-C6-C7 39°; hydrogen bond O1-H···O8 2.01 Å | 0.0
- 2: H9-O1-C2-C3 44°; O1-C2-C3-C4 167°; C2-C3-C4-F5 180°; C2-C3-C6-C7 132°; hydrogen bond O1-H···O8 2.05 Å | 4.1
- 3: H9-O1-C2-C3 56°; O1-C2-C3-C4 -76°; C2-C3-C4-F5 50°; C2-C3-C6-C7 -106° | 4.9
- 4: H9-O1-C2-C3 -177°; O1-C2-C3-C4 62°; C2-C3-C4-F5 64°; C2-C3-C6-C7 144° | 5.4
- 5: H9-O1-C2-C3 178°; O1-C2-C3-C4 -61°; C2-C3-C4-F5 -60°; C2-C3-C6-C7 145° | 6.2